## Geometry, computed (isolated molecules, Å, at the energy minimum)

### CN(C)[C@@]1(NO)C[C@@H](N(O)Cc2cccnc2)SCCS1, C13H22N4O2S2

Rotational constants (GHz): 0.440, 0.180, 0.157

43
C13H22N4O2S2
C 1.738 -1.065 -0.167
H 3.995 -2.769 -0.469
H 0.925 -0.376 3.935
H -0.031 -0.864 -1.303
H -0.712 -0.914 3.519
O -2.213 -1.063 1.335
C -2.030 4.493 -1.659
H 2.021 -3.712 -2.212
O 1.805 0.983 -1.335
S 2.339 -1.721 1.485
C -2.763 2.230 -1.447
H 1.159 -2.646 3.258
H -2.740 3.313 -3.308
N 2.418 0.227 -0.275
H 0.509 -3.066 -1.594
H -1.721 3.611 1.447
H -0.283 1.101 -0.150
S 0.202 0.764 2.063
H -2.442 1.425 1.864
C 0.847 -1.955 2.473
C 3.671 -2.077 -1.257
H 4.170 -1.125 -1.113
N 2.223 -1.886 -1.261
C -1.968 3.517 0.395
C -2.534 3.337 -2.248
H -3.735 0.832 0.812
H -2.722 -1.677 0.799
N -1.906 -0.008 0.400
C -2.693 1.149 0.836
H 1.690 -3.787 -0.473
C 0.212 -0.970 -0.245
N -1.749 4.596 -0.360
H 3.960 -2.494 -2.220
C 1.568 -3.178 -1.379
H 2.420 0.864 -2.062
C -2.476 2.313 -0.086
C 0.278 -0.699 3.119
H -0.244 -1.893 0.097
C -0.464 0.212 0.455
H -3.148 1.309 -1.864
H 2.188 0.756 0.560
H -1.843 5.375 -2.258
H 0.083 -2.463 1.893

### CN(C)[C@@]1(NO)C[C@H](N(O)Cc2cccnc2)SCCS1, C13H22N4O2S2

Rotational constants (GHz): 0.342, 0.232, 0.201

43
C13H22N4O2S2
H 0.312 1.517 3.135
H 3.041 -1.271 1.391
H 1.180 -2.106 2.615
C 0.106 -2.162 -2.600
C -0.912 0.178 -1.470
H -2.683 3.041 -1.244
H 0.580 -1.643 -3.432
N -2.078 1.084 -1.523
H 0.755 0.149 -0.102
H -0.175 -3.166 -2.917
S 0.340 -2.771 0.135
H -3.080 0.543 0.280
H -4.081 1.255 -0.996
H -1.692 -1.565 0.450
H -3.516 -0.408 -1.156
C 3.025 2.111 1.455
H 0.521 1.549 -1.823
H 1.573 -1.275 -1.297
C 2.738 -0.256 1.613
H -0.990 2.886 -1.678
H -1.257 1.309 -3.404
C 1.567 -0.023 2.322
C -0.321 -0.003 -0.049
C -1.787 2.445 -1.083
N 0.169 0.713 -2.285
S -1.482 -1.381 -2.252
N -0.629 -1.119 2.121
N 1.909 2.358 2.151
H 3.575 2.979 1.116
H -0.711 0.792 0.587
H -2.113 -1.868 3.042
H -1.522 2.520 -0.021
C -0.658 -1.309 0.666
O -0.310 1.143 -3.552
C -3.244 0.584 -0.806
C 0.684 -1.147 2.781
C 1.070 -2.230 -1.423
C 3.485 0.831 1.173
C 1.215 1.303 2.575
H 1.841 -2.974 -1.632
H 0.473 -1.050 3.844
H 4.399 0.693 0.614
O -1.315 -2.259 2.678

### O/N=C(/CCF)c1ccco1, C7H8FNO2

Rotational constants (GHz): 1.449, 0.844, 0.558

19
C7H8FNO2
C -0.077 -0.991 -0.115
C -0.672 0.311 0.124
C -0.622 2.295 1.055
C 1.268 -1.297 0.483
H 1.302 -0.962 1.519
O 0.067 1.137 0.933
H -2.517 3.022 0.275
H -0.163 3.051 1.664
C -1.780 2.242 0.352
N -0.588 -1.937 -0.821
H -2.582 0.546 -0.888
C 2.380 -0.615 -0.288
O -1.824 -1.584 -1.371
H -2.069 -2.385 -1.839
H 1.416 -2.374 0.455
H 2.440 -1.001 -1.305
F 3.591 -0.877 0.336
C -1.818 0.953 -0.256
H 2.246 0.465 -0.313

### O/N=C(\CCF)c1ccco1, C7H8FNO2

Rotational constants (GHz): 1.663, 0.744, 0.535

19
C7H8FNO2
C 2.271 0.147 -0.146
N 0.038 1.767 0.908
C 0.959 -0.174 0.034
H -2.054 0.256 1.542
H 3.912 -1.113 -1.029
H -1.373 -1.208 0.806
H -2.532 1.174 -0.700
C 1.900 -1.920 -0.885
O 0.720 -1.440 -0.416
F -3.547 -0.543 -0.463
C -2.330 0.112 -0.572
H -0.804 3.258 1.622
H -1.822 -0.276 -1.454
C -1.517 -0.137 0.683
H 1.875 -2.918 -1.281
C 2.882 -0.995 -0.744
O -1.121 2.381 1.395
H 2.727 1.082 0.122
C -0.184 0.546 0.577